**Calculated acidities (gas phase, 298.15 K, machine-learned potential, ±2 kJ/mol)**

**CC#CCOCOCC(C)=O**

ion formed,atom,deprotonation enthalpy (kJ/mol)
CC#CCOCO[CH-]C(C)=O,C,1518.0
[CH2-]C(=O)COCOCC#CC,C,1523.6

**CC#CCOCOCCC(C)=O**

ion formed,atom,deprotonation enthalpy (kJ/mol)
CC#CCOCOC[CH-]C(C)=O,C,1512.5
[CH2-]C(=O)CCOCOCC#CC,C,1521.8